## Tautomeric equilibria (calculated, isolated molecules, 298.15 K, ±1.7 kJ/mol)

tautomer A,tautomer B,ΔH (A to B) (kJ/mol),ΔG (A to B) (kJ/mol),B at equilibrium (%)
C#Cc1cc[nH]c(=N)n1,C#Cc1ccnc(N)n1,-73.2,-72.6,>99
C#Cc1ccnc(=N)[nH]1,C#Cc1ccnc(N)n1,-71.7,-71.0,>99